## Conformers (computed, gas phase, atoms numbered as in the SMILES, hydrogens last, ±0.1 kcal/mol)

### COc1nnccc1OC(F)(F)F

conformer: shape | energy above the lowest (kcal/mol)
- 1: C1-O2-C3-N4 0°; C7-C8-O9-C10 -1°; C8-O9-C10-F11 -180° | 0.00
- 2: C1-O2-C3-N4 1°; C7-C8-O9-C10 -84°; C8-O9-C10-F11 -54° | 0.54
- 3: C1-O2-C3-N4 0°; C7-C8-O9-C10 -180°; C8-O9-C10-F11 -180° | 3.60

### CC[P@H]c1ccc(C#N)cc1

- 1: C1-C2-P3-C4 53°; C2-P3-C4-C5 -107° | 0.00
- 2: C1-C2-P3-C4 -75°; C2-P3-C4-C5 -81° | 0.37
- 3: C1-C2-P3-C4 170°; C2-P3-C4-C5 -101° | 0.70